Conformers (calculated, gas phase, atoms numbered as in the SMILES, hydrogens last, machine-learned potential, ±0.1 kcal/mol)

**NC(=O)[C@H]1[C@H](C(=O)O)OCN[C@@]1(N)S(N)(=O)=O**

| conformer | shape | energy above the lowest (kcal/mol) |
| --- | --- | --- |
| 1 | H18-N1-C2-O3 3°; N1-C2-C4-C5 -35°; C4-C5-C6-O7 45°; C5-C6-O8-H22 -177°; N11-C12-N13-H26 -178°; C2 on C4 axial; C6 on C5 axial; N13 on C12 axial; S14 on C12 equatorial; hydrogen bond N1-H···O9 2.08 Å; hydrogen bond N15-H···O3 2.01 Å | 0.00 |
| 2 | H18-N1-C2-O3 -8°; N1-C2-C4-C5 84°; C4-C5-C6-O7 45°; C5-C6-O8-H22 -177°; N11-C12-N13-H26 -177°; C2 on C4 axial; C6 on C5 axial; N13 on C12 axial; S14 on C12 equatorial; hydrogen bond N15-H···O3 2.18 Å | 2.44 |
| 3 | H18-N1-C2-O3 -178°; N1-C2-C4-C5 -32°; C4-C5-C6-O7 -137°; C5-C6-O8-H22 176°; N11-C12-N13-H26 175°; C2 on C4 axial; C6 on C5 axial; N13 on C12 axial; S14 on C12 equatorial; hydrogen bond N1-H···O9 1.99 Å; hydrogen bond N15-H···O3 2.14 Å | 3.00 |
| 4 | H18-N1-C2-O3 -178°; N1-C2-C4-C5 -32°; C4-C5-C6-O7 46°; C5-C6-O8-H22 -177°; N11-C12-N13-H26 180°; C2 on C4 axial; C6 on C5 axial; N13 on C12 axial; S14 on C12 equatorial; hydrogen bond N1-H···O9 2.01 Å; hydrogen bond N15-H···O3 2.15 Å | 3.13 |
| 5 | H18-N1-C2-O3 -2°; N1-C2-C4-C5 51°; C4-C5-C6-O7 37°; C5-C6-O8-H22 4°; N11-C12-N13-H26 40°; hydrogen bond N1-H···O7 1.84 Å; hydrogen bond O8-H···O9 1.90 Å; hydrogen bond N11-H···O17 2.03 Å; hydrogen bond N13-H···O3 2.21 Å; hydrogen bond N15-H···O3 2.01 Å | 3.32 |

**NC(=O)[C@H]1[C@@H](C(=O)O)OCN[C@]1(N)S(N)(=O)=O**

| conformer | shape | energy above the lowest (kcal/mol) |
| --- | --- | --- |
| 1 | H18-N1-C2-O3 -11°; N1-C2-C4-C5 -38°; C4-C5-C6-O7 -38°; C5-C6-O8-H22 178°; N11-C12-N13-H26 178°; C2 on C4 axial; C6 on C5 equatorial; N13 on C12 equatorial; S14 on C12 axial; hydrogen bond N1-H···O9 2.04 Å | 0.00 |
| 2 | H18-N1-C2-O3 -8°; N1-C2-C4-C5 -27°; C4-C5-C6-O7 119°; C5-C6-O8-H22 179°; N11-C12-N13-H26 108°; C2 on C4 axial; C6 on C5 equatorial; N13 on C12 equatorial; S14 on C12 axial; hydrogen bond N1-H···O9 2.03 Å; hydrogen bond N13-H···O3 2.06 Å | 0.64 |
| 3 | H18-N1-C2-O3 -163°; N1-C2-C4-C5 156°; C4-C5-C6-O7 52°; C5-C6-O8-H22 -177°; N11-C12-N13-H26 66°; hydrogen bond N1-H···O16 1.91 Å; hydrogen bond N13-H···O7 2.06 Å | 1.24 |
| 4 | H18-N1-C2-O3 12°; N1-C2-C4-C5 87°; C4-C5-C6-O7 -52°; C5-C6-O8-H22 -2°; N11-C12-N13-H26 171°; C2 on C4 axial; C6 on C5 equatorial; N13 on C12 equatorial; S14 on C12 axial; hydrogen bond N1-H···O7 2.16 Å; hydrogen bond O8-H···O9 1.91 Å; hydrogen bond N13-H···O3 2.21 Å | 1.61 |
| 5 | H18-N1-C2-O3 6°; N1-C2-C4-C5 -154°; C4-C5-C6-O7 -28°; C5-C6-O8-H22 -5°; N11-C12-N13-H26 95°; hydrogen bond N1-H···O17 2.00 Å; hydrogen bond O8-H···O9 1.97 Å; hydrogen bond N13-H···O7 2.08 Å | 2.68 |

**NC(=O)[C@H]1[C@@H](C(=O)O)OCN[C@@]1(N)S(N)(=O)=O**

| conformer | shape | energy above the lowest (kcal/mol) |
| --- | --- | --- |
| 1 | H18-N1-C2-O3 -2°; N1-C2-C4-C5 -35°; C4-C5-C6-O7 120°; C5-C6-O8-H22 179°; N11-C12-N13-H26 58°; C2 on C4 axial; C6 on C5 equatorial; N13 on C12 axial; S14 on C12 equatorial; hydrogen bond N1-H···O9 2.05 Å; hydrogen bond N15-H···O3 1.98 Å | 0.00 |
| 2 | H18-N1-C2-O3 3°; N1-C2-C4-C5 -32°; C4-C5-C6-O7 -45°; C5-C6-O8-H22 179°; N11-C12-N13-H26 58°; C2 on C4 axial; C6 on C5 equatorial; N13 on C12 axial; S14 on C12 equatorial; hydrogen bond N1-H···O9 2.04 Å; hydrogen bond N15-H···O3 1.97 Å | 0.53 |
| 3 | H18-N1-C2-O3 -171°; N1-C2-C4-C5 -32°; C4-C5-C6-O7 117°; C5-C6-O8-H22 178°; N11-C12-N13-H26 57°; C2 on C4 axial; C6 on C5 equatorial; N13 on C12 axial; S14 on C12 equatorial; hydrogen bond N1-H···O9 2.00 Å; hydrogen bond N15-H···O3 2.12 Å | 2.87 |
| 4 | H18-N1-C2-O3 -12°; N1-C2-C4-C5 138°; C4-C5-C6-O7 -70°; C5-C6-O8-H22 -7°; N11-C12-N13-H26 2°; C2 on C4 axial; C6 on C5 equatorial; N13 on C12 axial; S14 on C12 equatorial; hydrogen bond O8-H···O9 2.01 Å | 5.20 |
| 5 | H18-N1-C2-O3 169°; N1-C2-C4-C5 -29°; C4-C5-C6-O7 -43°; C5-C6-O8-H22 178°; N11-C12-N13-H26 176°; C2 on C4 axial; C6 on C5 equatorial; N13 on C12 axial; S14 on C12 equatorial; hydrogen bond N1-H···O9 2.04 Å; hydrogen bond N15-H···O3 2.13 Å | 5.77 |

**NC(=O)[C@H]1[C@H](C[C@H]2CCCSC2)[C@H]1S(N)(=O)=O**

| conformer | shape | energy above the lowest (kcal/mol) |
| --- | --- | --- |
| 1 | H18-N1-C2-O3 -166°; N1-C2-C4-C5 165°; C4-C5-C6-C7 -164°; C5-C6-C7-C8 61°; C5-C13-S14-N15 10°; C6 on C7 axial; hydrogen bond N15-H···O3 1.95 Å | 0.00 |
| 2 | H18-N1-C2-O3 164°; N1-C2-C4-C5 43°; C4-C5-C6-C7 88°; C5-C6-C7-C8 -65°; C5-C13-S14-N15 142°; C6 on C7 equatorial; hydrogen bond N15-H···O3 2.05 Å | 0.30 |
| 3 | H18-N1-C2-O3 -160°; N1-C2-C4-C5 -136°; C4-C5-C6-C7 -146°; C5-C6-C7-C8 173°; C5-C13-S14-N15 -96°; C6 on C7 equatorial | 1.96 |
| 4 | H18-N1-C2-O3 -13°; N1-C2-C4-C5 -139°; C4-C5-C6-C7 -158°; C5-C6-C7-C8 -56°; C5-C13-S14-N15 -94°; C6 on C7 equatorial | 2.75 |
| 5 | H18-N1-C2-O3 -160°; N1-C2-C4-C5 -139°; C4-C5-C6-C7 -168°; C5-C6-C7-C8 59°; C5-C13-S14-N15 -97°; C6 on C7 axial | 3.20 |

**NC(=O)[C@H]1[C@H](C[C@H]2CCCSC2)[C@@H]1S(N)(=O)=O**

| conformer | shape | energy above the lowest (kcal/mol) |
| --- | --- | --- |
| 1 | H18-N1-C2-O3 -8°; N1-C2-C4-C5 150°; C4-C5-C6-C7 -136°; C5-C6-C7-C8 -170°; C5-C13-S14-N15 90°; C6 on C7 equatorial | 0.00 |
| 2 | H18-N1-C2-O3 -171°; N1-C2-C4-C5 144°; C4-C5-C6-C7 94°; C5-C6-C7-C8 176°; C5-C13-S14-N15 74°; C6 on C7 equatorial | 0.03 |
| 3 | H18-N1-C2-O3 178°; N1-C2-C4-C5 144°; C4-C5-C6-C7 -151°; C5-C6-C7-C8 175°; C5-C13-S14-N15 -160°; C6 on C7 equatorial | 0.11 |
| 4 | H18-N1-C2-O3 -8°; N1-C2-C4-C5 149°; C4-C5-C6-C7 -174°; C5-C6-C7-C8 62°; C5-C13-S14-N15 95°; C6 on C7 equatorial | 1.39 |
| 5 | H18-N1-C2-O3 7°; N1-C2-C4-C5 141°; C4-C5-C6-C7 -177°; C5-C6-C7-C8 -69°; C5-C13-S14-N15 -160°; C6 on C7 equatorial | 1.94 |

**NC(=O)[C@H]1[C@H](C[C@@H]2CCCSC2)[C@H]1S(N)(=O)=O**

| conformer | shape | energy above the lowest (kcal/mol) |
| --- | --- | --- |
| 1 | H18-N1-C2-O3 172°; N1-C2-C4-C5 49°; C4-C5-C6-C7 82°; C5-C6-C7-C8 -170°; C5-C13-S14-N15 141°; C6 on C7 equatorial; hydrogen bond N15-H···O3 2.01 Å | 0.00 |
| 2 | H18-N1-C2-O3 -166°; N1-C2-C4-C5 162°; C4-C5-C6-C7 -157°; C5-C6-C7-C8 65°; C5-C13-S14-N15 3°; C6 on C7 equatorial; hydrogen bond N15-H···O3 2.07 Å | 1.59 |
| 3 | H18-N1-C2-O3 -12°; N1-C2-C4-C5 -135°; C4-C5-C6-C7 84°; C5-C6-C7-C8 59°; C5-C13-S14-N15 -97°; C6 on C7 equatorial | 2.53 |
| 4 | H18-N1-C2-O3 -12°; N1-C2-C4-C5 -136°; C4-C5-C6-C7 -145°; C5-C6-C7-C8 -61°; C5-C13-S14-N15 -94°; C6 on C7 equatorial | 2.88 |
| 5 | H18-N1-C2-O3 163°; N1-C2-C4-C5 -33°; C4-C5-C6-C7 -160°; C5-C6-C7-C8 -166°; C5-C13-S14-N15 -95°; C6 on C7 equatorial; hydrogen bond N1-H···O16 1.94 Å | 3.27 |